**Proton affinities (calculated, gas phase, 298.15 K, machine-learned potential, ±0.6 kcal/mol)**

COc1cccc(S(=O)(=O)c2nn[nH]n2)c1

ion formed	atom	proton affinity (kcal/mol)
COc1cccc(S(=O)(=O)c2n[nH]n[nH+]2)c1	N	202.8
COc1cccc(S(=O)(=[OH+])c2nn[nH]n2)c1	O	195.0
COc1cccc(S(=O)(=O)c2nn[nH][nH+]2)c1	N	188.2
COc1cccc(S(=O)(=O)c2n[nH][nH+]n2)c1	N	182.5
C[OH+]c1cccc(S(=O)(=O)c2nn[nH]n2)c1	O	181.2

CCCCCCC=O

ion formed	atom	proton affinity (kcal/mol)
CCCCCCC=[OH+]	O	191.7

COCN1CC1B(O)O

ion formed	atom	proton affinity (kcal/mol)
COC[NH+]1CC1B(O)O	N	225.7
C[OH+]CN1CC1B(O)O	O	198.2
COCN1CC1B(O)[OH2+]	O	184.5

CC(=O)Oc1nc(N(C)C)c[nH]1

ion formed	atom	proton affinity (kcal/mol)
CC(=O)Oc1[nH]cc(N(C)C)[nH+]1	N	231.0
CC(=O)Oc1nc([NH+](C)C)c[nH]1	N	228.1

CC(=O)OC(C)Cc1ccc(C(F)(F)F)cc1

ion formed	atom	proton affinity (kcal/mol)
CC(=[OH+])OC(C)Cc1ccc(C(F)(F)F)cc1	O	202.0
CC(=O)[OH+]C(C)Cc1ccc(C(F)(F)F)cc1	O	186.0

CC(C)(C)CC(C)(C)N

ion formed	atom	proton affinity (kcal/mol)
CC(C)(C)CC(C)(C)[NH3+]	N	227.5

CC(=O)c1ccc2nc(C(F)(F)F)[nH]c2c1

ion formed	atom	proton affinity (kcal/mol)
CC(=O)c1ccc2[nH+]c(C(F)(F)F)[nH]c2c1	N	214.5
CC(=[OH+])c1ccc2nc(C(F)(F)F)[nH]c2c1	O	205.3

CC(C)c1cccc(NCC(F)(F)F)c1

ion formed	atom	proton affinity (kcal/mol)
CC(C)c1cccc([NH2+]CC(F)(F)F)c1	N	212.0

CC(=O)C(C)N

ion formed	atom	proton affinity (kcal/mol)
CC(=O)C(C)[NH3+]	N	220.6

CNC(=O)C(F)CS(C)(=O)=O

ion formed	atom	proton affinity (kcal/mol)
CNC(=[OH+])C(F)CS(C)(=O)=O	O	216.1

O=CN(Cc1ccc(F)cc1)Cc1cccs1

ion formed	atom	proton affinity (kcal/mol)
[OH+]=CN(Cc1ccc(F)cc1)Cc1cccs1	O	214.7

N#Cc1ccc(C2CC(=O)OC2=O)cc1

ion formed	atom	proton affinity (kcal/mol)
[NH+]#Cc1ccc(C2CC(=O)OC2=O)cc1	N	190.7
N#Cc1ccc(C2CC(=O)OC2=[OH+])cc1	O	187.5
N#Cc1ccc(C2CC(=[OH+])OC2=O)cc1	O	187.3